**Isomers, calculated (isolated molecules, 298.15 K, machine-learned potential, ±0.3 kcal/mol)**

**C9H7F3N6OS**

isomer,relative enthalpy (kcal/mol)
CS/C(=C\c1nnc[nH]1)c1ncnnc1OC(F)(F)F,0.0
CS/C(=C/c1nnc[nH]1)c1ncnnc1OC(F)(F)F,1.4

**C7H5F2NO2**

isomer,relative enthalpy (kcal/mol)
C#C[C@@H]1C(=O)NC(=O)[C@H]1C(F)F,0.0
C#C[C@@H]1C(=O)NC(=O)[C@@H]1C(F)F,3.0

**C17H23F3N2O2**

isomer,relative enthalpy (kcal/mol)
CCCC[C@@]1(F)c2cccnc2CC[C@H](C(F)F)[C@H]1NOC(C)=O,0.0
CCCC[C@@]1(F)c2cccnc2CC[C@H](C(F)F)[C@@H]1NOC(C)=O,1.1
CCCC[C@@]1(F)c2cccnc2CC[C@@H](C(F)F)[C@@H]1NOC(C)=O,1.5
CCCC[C@@]1(F)c2cccnc2CC[C@@H](C(F)F)[C@H]1NOC(C)=O,2.2

**C10H15BrO3S**

isomer,relative enthalpy (kcal/mol)
O=C(O)CO[C@@H]1C[C@@H](Br)[C@@H]2CCCS[C@H]21,0.0
O=C(O)CO[C@@H]1C[C@H](Br)[C@@H]2CCCS[C@H]21,1.2
O=C(O)CO[C@@H]1C[C@@H](Br)[C@H]2CCCS[C@@H]21,1.7
O=C(O)CO[C@@H]1C[C@H](Br)[C@@H]2CCCS[C@@H]21,3.1

**C8H10O4**

isomer,relative enthalpy (kcal/mol)
C=C(C)COC(=O)/C=C/C(=O)O,0.0
C=C(C)COC(=O)/C=C\C(=O)O,2.6

**C8H11N3O6S3**

isomer,relative enthalpy (kcal/mol)
NS(=O)(=O)[C@@H]1COS[C@@]1(O)Sc1nccc(OCO)n1,0.0
NS(=O)(=O)[C@@H]1COS[C@]1(O)Sc1nccc(OCO)n1,3.7

**C17H33N3O4**

isomer,relative enthalpy (kcal/mol)
CC(=O)N[C@@H]1CCC[C@@H]([C@@H](CO)O[C@@H](NO)[C@@H]2CCCCCN2)C1,0.0
CC(=O)N[C@@H]1CCC[C@@H]([C@H](CO)O[C@@H](NO)[C@@H]2CCCCCN2)C1,2.7
CC(=O)N[C@@H]1CCC[C@H]([C@@H](CO)O[C@@H](NO)[C@@H]2CCCCCN2)C1,4.9
CC(=O)N[C@@H]1CCC[C@@H]([C@@H](CO)O[C@H](NO)[C@@H]2CCCCCN2)C1,5.7

**C9H11NO4**

isomer,relative enthalpy (kcal/mol)
C=CC[C@@H]1C(=O)NC(=O)[C@H]1OC(C)=O,0.0
C=CC[C@@H]1C(=O)NC(=O)[C@@H]1OC(C)=O,1.8